# Reaction enthalpies from bond strengths (calculated, gas phase, 298.15 K, bond dissociation enthalpies in kcal/mol, from a machine-learned potential, ±0.5 kcal/mol)

N#CCC(Cl)CC1CC1 + hydrogen ([H][H]) → acetonitrile (CC#N) + ClCCC1CC1
Broken: C-C in N#CCC(Cl)CC1CC1 81.3, H-H in hydrogen ([H][H]) 104.1
Formed: C-H in acetonitrile (CC#N) 96.3, C-H in ClCCC1CC1 97.7
ΔH = 185.4 - 194.0 = -8.6 kcal/mol